Bond dissociation enthalpies (computed, gas phase, 298.15 K, some bonds left out, ±2 kJ/mol)

**O=C(C=C(O)C1CCC1)Cc1cccs1**

bond: radicals formed; bond dissociation enthalpy (kJ/mol)
C-C: O=[C]C=C(O)C1CCC1 + [CH2]c1cccs1; 304
C-H: O=C([CH]c1cccs1)C=C(O)C1CCC1 + [H] (hydrogen atom); 331
C-H: O=C(C=C(O)[C]1CCC1)Cc1cccs1 + [H] (hydrogen atom); 362
O-H: [O]C(=CC(=O)Cc1cccs1)C1CCC1 + [H] (hydrogen atom); 397
C-H: O=C(C=C(O)C1C[CH]C1)Cc1cccs1 + [H] (hydrogen atom); 420
C-C: [CH2]C(=O)C=C(O)C1CCC1 + [c]1cccs1; 423
C-H: O=C(C=C(O)C1[CH]CC1)Cc1cccs1 + [H] (hydrogen atom); 423
C-C: O=[C]Cc1cccs1 + [CH]=C(O)C1CCC1; 461
C-H: O=C(C=C(O)C1CCC1)Cc1[c]ccs1 + [H] (hydrogen atom); 482
C-H: O=C(C=C(O)C1CCC1)Cc1c[c]cs1 + [H] (hydrogen atom); 483
C-H: O=C([C]=C(O)C1CCC1)Cc1cccs1 + [H] (hydrogen atom); 485
C-H: O=C(C=C(O)C1CCC1)Cc1cc[c]s1 + [H] (hydrogen atom); 493
C-O: O=C(C=[C]C1CCC1)Cc1cccs1 + [OH] (hydroxyl radical); 498

**CC(C)c1nc(C(C)(C)C)co1**

C-C: [CH3] (methyl radical) + C[CH]c1nc(C(C)(C)C)co1; 319
C-C: C[C](C)c1coc(C(C)C)n1 + [CH3] (methyl radical); 322
C-H: C[C](C)c1nc(C(C)(C)C)co1 + [H] (hydrogen atom); 353
C-H: [CH2]C(C)(C)c1coc(C(C)C)n1 + [H] (hydrogen atom); 430
C-H: [CH2]C(C)c1nc(C(C)(C)C)co1 + [H] (hydrogen atom); 430
C-C: CC(C)c1n[c]co1 + C[C](C)C (tert-butyl radical); 454
C-C: C[CH]C (isopropyl radical) + CC(C)(C)c1co[c]n1; 463
C-H: CC(C)c1nc(C(C)(C)C)[c]o1 + [H] (hydrogen atom); 505

**N#Cc1nc(Cl)cs1**

C-Cl: N#Cc1n[c]cs1 + [Cl] (chlorine atom); 403
C-H: N#Cc1nc(Cl)[c]s1 + [H] (hydrogen atom); 504
C-C: [C]#N + Clc1cs[c]n1; 533